Calculated proton affinity by substituent (isolated molecules, 298.15 K, ±0.5 kcal/mol)

substituent: molecule, product, proton affinity (kcal/mol)
fluoro: COC(=O)c1nccc(F)n1, COC(=O)c1nccc(F)[nH+]1, 208.1
methylsulfonyl: COC(=O)c1nccc(S(C)(=O)=O)n1, COC(=O)c1nccc(S(C)(=O)=O)[nH+]1, 210.4
cyanomethyl: COC(=O)c1nccc(CC#N)n1, COC(=O)c1nccc(CC#N)[nH+]1, 213.2
formyl: COC(=O)c1nccc(C=O)n1, COC(=O)c1nccc(C=O)[nH+]1, 213.3
carboxy: COC(=O)c1nccc(C(=O)O)n1, COC(=O)c1nccc(C(=O)O)[nH+]1, 213.8
methoxycarbonyl: COC(=O)c1ccnc(C(=O)OC)n1, COC(=O)c1ccnc(C(=O)OC)[nH+]1, 220.9
acetoxy: COC(=O)c1nccc(OC(C)=O)n1, COC(=O)c1nccc(OC(C)=O)[nH+]1, 221.6
4-chlorophenyl: COC(=O)c1nccc(-c2ccc(Cl)cc2)n1, COC(=O)c1nccc(-c2ccc(Cl)cc2)[nH+]1, 223.4
cyclopropyl: COC(=O)c1nccc(C2CC2)n1, COC(=O)c1nccc(C2CC2)[nH+]1, 224.2
isopropyl: COC(=O)c1nccc(C(C)C)n1, COC(=O)c1nccc(C(C)C)[nH+]1, 224.6
propynyl: CC#Cc1ccnc(C(=O)OC)n1, CC#Cc1ccnc(C(=O)OC)[nH+]1, 225.2
allyl: C=CCc1ccnc(C(=O)OC)n1, C=CCc1ccnc(C(=O)OC)[nH+]1, 225.7